**Calculated geometry (gas phase, Å, at the energy minimum)**

O=C[C@H](O)[C@H](O)Cc1ccccc1, C10H12O3

Rotational constants (GHz): 1.603, 0.466, 0.421

25
O=C[C@H](O)[C@H](O)Cc1ccccc1
C 0.650 0.810 3.195
C -0.395 -0.539 0.971
C -1.226 0.209 1.809
H -1.995 -1.479 -0.091
C -0.890 -0.318 -1.492
H 2.543 -0.002 2.589
H 1.621 -1.181 0.624
H -1.367 1.451 3.553
C 0.552 0.007 -1.902
H 0.973 0.674 -1.136
C 0.560 0.762 -3.207
C -0.949 -1.214 -0.253
H -0.047 1.675 -3.258
H -1.391 1.235 -0.442
C -0.708 0.881 2.913
H 1.054 1.326 4.055
O 1.204 0.365 -4.151
H -0.395 -2.126 -0.469
O -1.606 0.893 -1.317
H -2.289 0.248 1.604
C 0.969 -0.604 1.267
C 1.487 0.063 2.371
H -1.376 -0.841 -2.317
H 1.705 -1.135 -2.903
O 1.318 -1.160 -2.016

O=C[C@H](O)[C@@H](O)Cc1ccccc1, C10H12O3

Rotational constants (GHz): 1.565, 0.441, 0.407

25
O=C[C@H](O)[C@@H](O)Cc1ccccc1
H -0.312 -0.189 -1.479
C -0.195 0.376 1.144
C -2.160 -0.469 2.279
C -2.305 1.553 0.987
H -0.230 -1.404 2.341
H 0.637 -2.329 -2.540
O 1.395 -0.993 -3.845
C 1.458 -0.750 -0.396
C -0.813 -0.577 1.954
H 1.663 1.195 0.467
C -0.957 1.441 0.663
H -2.880 2.387 0.610
C 0.765 -0.279 -1.671
H -0.488 2.182 0.028
H 1.523 0.857 -3.009
O 2.833 -0.953 -0.654
O 1.308 0.955 -2.070
C 1.251 0.229 0.760
H -3.956 0.686 2.051
C 0.945 -1.298 -2.767
H 1.835 -0.141 1.603
H 3.162 -0.137 -1.043
H -2.623 -1.213 2.913
H 1.051 -1.725 -0.120
C -2.910 0.598 1.795

C=C[C@]1([N+](=O)[O-])CCCCc2cnccc21, C12H14N2O2

Rotational constants (GHz): 0.688, 0.577, 0.422

30
C=C[C@]1([N+](=O)[O-])CCCCc2cnccc21
C 1.971 1.302 -0.049
O 2.903 -1.823 0.181
H -1.784 -0.051 -1.314
H -2.438 1.507 -0.857
C -1.772 0.708 -0.527
C 0.726 -0.878 0.316
C 0.767 0.600 -0.043
O 2.349 -0.856 2.034
C -0.392 1.299 -0.414
H -0.081 -0.516 2.270
H -2.185 0.784 1.587
H -1.126 3.216 -1.016
N 2.116 -1.226 0.896
C 0.527 -1.781 -0.871
H 0.545 -0.348 -2.420
C 1.990 2.647 -0.390
H 0.309 -2.111 -2.927
H -3.408 -0.031 0.630
N 0.900 3.334 -0.725
C -0.244 2.652 -0.732
H -2.255 -1.687 1.939
C 0.454 -1.388 -2.138
H 0.041 -2.207 1.829
H 2.924 3.192 -0.390
C -0.249 -1.221 1.458
C -1.724 -1.260 1.087
H 0.443 -2.834 -0.627
H 2.906 0.826 0.209
H -1.882 -1.942 0.249
C -2.331 0.093 0.753